Reaction energies (computed, isolated molecules, 298.15 K, ±0.6 kcal/mol)

reaction: type | reaction enthalpy (kcal/mol)
COc1cscc1SC + chlorine (ClCl) -> COc1csc(Cl)c1SC + hydrogen chloride (Cl): chlorination of the aromatic ring | -25.1
CS(=O)(=O)c1ccsc1 + chlorine (ClCl) -> O=S(=O)(CCl)c1ccsc1 + hydrogen chloride (Cl): chlorination of a saturated carbon | -23.1
CS(=O)(=O)c1cscc1-c1ccccc1 + chlorine (ClCl) -> O=S(=O)(CCl)c1cscc1-c1ccccc1 + hydrogen chloride (Cl): chlorination of a saturated carbon | -23.5